**Bonds broken and formed (computed, gas phase, 298.15 K, bond dissociation enthalpies in kJ/mol, ±2 kJ/mol)**

C=NOC(=O)CC(=O)O + S (hydrogen sulfide) -> O=C(O)CC(=O)S + C=NO; broken C-O in C=NOC(=O)CC(=O)O 304, S-H in S (hydrogen sulfide) 380; formed C-S in O=C(O)CC(=O)S 309, O-H in C=NO 351; ΔH 684 - 660 = 24 kJ/mol

C=NOC(=O)CC(C)=O + [H][H] (hydrogen) -> C=NO + CC(=O)CC=O; broken O-C in C=NOC(=O)CC(C)=O 302, H-H in [H][H] (hydrogen) 435; formed O-H in C=NO 351, C-H in CC(=O)CC=O 372; ΔH 737 - 723 = 14 kJ/mol

C=NOC(=O)CC(N)=O + OO (hydrogen peroxide) -> C=NO + NC(=O)CC(=O)OO; broken N-O in C=NOC(=O)CC(N)=O 217, O-O in OO (hydrogen peroxide) 210; formed N-O in C=NO 256, O-O in NC(=O)CC(=O)OO 197; ΔH 427 - 453 = -26 kJ/mol

C=NOC(=O)CC1CO1 + Br (hydrogen bromide) -> O=C(CC1CO1)ON=CBr + [H][H] (hydrogen); broken C-H in C=NOC(=O)CC1CO1 439, Br-H in Br (hydrogen bromide) 365; formed C-Br in O=C(CC1CO1)ON=CBr 311, H-H in [H][H] (hydrogen) 435; ΔH 804 - 746 = 58 kJ/mol

C=NOC(=O)CCC + CCl (chloromethane) -> CCC (propane) + C=NOC(=O)CCl; broken C-C in C=NOC(=O)CCC 359, C-Cl in CCl (chloromethane) 350; formed C-C in CCC (propane) 372, C-Cl in C=NOC(=O)CCl 319; ΔH 709 - 691 = 18 kJ/mol

C=NOC(=O)CCN + C (methane) -> C=NOC + NCCC=O; broken O-C in C=NOC(=O)CCN 303, C-H in C (methane) 438; formed O-C in C=NOC 263, C-H in NCCC=O 375; ΔH 741 - 638 = 103 kJ/mol